**Geometry, calculated (isolated molecules, Å, at the energy minimum)**

**COC(=O)[C@@H]1CC[C@@H]2CCCCC[C@H]2C[C@H]1C(F)(F)F, C15H23F3O2**

43
COC(=O)[C@@H]1CC[C@@H]2CCCCC[C@H]2C[C@H]1C(F)(F)F C15H23F3O2
C -0.574 1.212 -1.225
O -0.936 -0.944 -3.081
H -0.679 -0.771 -5.671
F -0.418 3.471 -1.920
H -1.244 0.020 1.114
C 0.532 -1.867 1.947
H -1.463 -1.355 4.706
F -1.540 2.135 -3.181
H -0.831 2.390 0.534
C 0.251 -1.681 3.437
H 1.393 -2.531 1.838
C -1.102 -1.037 3.727
H 0.375 -2.041 -5.028
H 0.068 -1.531 -0.753
H 2.249 -0.616 -2.051
H 2.246 0.575 -0.779
H -1.824 -1.421 3.002
H 1.055 -1.113 3.913
C -0.252 0.474 1.235
H -0.375 2.165 2.581
H 1.761 -0.197 1.398
C 1.009 -1.139 -0.357
H 1.072 1.521 -2.597
H -0.790 0.875 4.667
C -1.224 2.397 -1.904
C 0.336 -1.008 -5.364
C 1.605 -0.118 -1.326
H 0.272 -2.673 3.892
H -0.319 -2.403 1.511
H -1.350 0.446 -1.175
H 0.876 1.024 2.985
C 0.560 0.690 -2.112
F -2.355 2.768 -1.291
H -2.106 0.852 3.518
H 1.686 -1.994 -0.301
C 0.009 -0.205 -3.200
C -0.159 1.096 2.641
C 0.806 -0.634 1.076
C -1.090 0.492 3.689
H 1.033 -0.841 -6.176
C -0.158 1.601 0.197
H 0.843 2.041 0.198
O 0.752 -0.128 -4.313

Rotational constants (GHz): 0.514, 0.218, 0.172

**COC(=O)[C@@H]1CC[C@H]2CCCCC[C@@H]2C[C@@H]1C(F)(F)F, C15H23F3O2**

43
COC(=O)[C@@H]1CC[C@H]2CCCCC[C@@H]2C[C@@H]1C(F)(F)F C15H23F3O2
C 0.840 -1.592 -0.398
H -0.721 -2.844 -1.140
H -0.612 2.199 0.352
H 1.640 1.646 3.483
C -1.663 1.116 1.847
C 1.938 -2.487 -0.936
C -0.102 2.786 3.038
H 0.647 -1.992 0.603
H -0.088 3.327 3.986
C -0.651 -2.257 -4.831
H -1.773 -1.367 0.440
H -0.504 0.775 3.642
O -0.733 -2.488 -3.419
C -0.324 -1.457 -2.664
H -1.277 -1.414 -5.113
C -0.744 1.146 0.621
F 3.009 -2.488 -0.130
C 1.332 2.368 2.721
H 2.628 1.414 1.334
C -1.625 -0.997 -0.577
F 1.532 -3.762 -1.035
C -1.050 1.593 3.165
H -2.531 1.739 1.615
H 0.376 -2.050 -5.116
H 1.219 0.390 -1.185
H -2.049 0.102 1.990
C 1.592 1.761 1.344
H -0.474 3.491 2.289
H 0.614 -0.103 1.757
H 2.405 -0.191 -0.038
C 0.675 0.604 0.919
H -0.994 0.835 -1.506
C -1.473 0.526 -0.578
C 1.335 -0.148 -0.245
H -2.474 0.964 -0.595
H -1.003 -3.171 -5.295
H -2.526 -1.267 -1.131
F 2.362 -2.118 -2.151
H 1.992 3.231 2.835
O 0.061 -0.414 -3.130
H -1.867 1.841 3.844
H 1.524 2.540 0.578
C -0.459 -1.788 -1.191

Rotational constants (GHz): 0.560, 0.216, 0.180

**COC(=O)[C@@H]1CC[C@@H]2CCCc3cnncc3[C@@H]2CC1, C16H22N2O2**

42
COC(=O)[C@@H]1CC[C@@H]2CCCc3cnncc3[C@@H]2CC1 C16H22N2O2
C 1.523 2.108 -0.051
H 0.610 0.555 3.603
H -0.786 -3.301 -1.708
C 0.016 -1.728 -2.828
C -1.836 -1.522 -1.158
C 1.708 -1.964 -4.421
H -1.993 2.016 3.520
H 2.575 -2.597 -4.572
C 1.110 -0.807 -0.215
C -1.803 1.045 1.638
C -0.545 -2.251 -1.521
H -1.631 1.990 1.115
C 0.093 1.486 3.364
H -2.460 -1.475 -2.051
C 1.239 3.422 2.201
C -1.132 -0.083 0.850
C 0.766 2.113 2.183
N 1.950 3.370 0.025
C 0.542 -2.212 -0.437
C -1.404 1.196 3.105
H 1.158 4.023 3.098
N 1.811 4.035 1.166
H 1.053 -0.258 -1.156
H -1.417 -1.024 1.333
H 2.003 -0.921 -4.341
H 0.715 -0.497 1.839
H -2.881 0.875 1.603
H 2.172 -0.871 0.028
H -1.691 0.299 3.657
H 1.344 -2.881 -0.740
H 0.130 -2.611 0.493
C -1.690 -0.114 -0.580
H 0.200 2.133 4.234
H -2.687 0.331 -0.565
C 0.917 1.407 0.993
H -1.095 0.516 -1.246
C 0.423 -0.017 0.899
H 1.005 -2.072 -5.242
O -0.440 -0.821 -3.478
H -2.372 -2.134 -0.427
H 1.686 1.652 -1.017
O 1.116 -2.409 -3.195

Rotational constants (GHz): 0.609, 0.223, 0.186

**COC(=O)[C@@H]1CC[C@@H]2CCCc3cnncc3[C@H]2CC1, C16H22N2O2**

42
COC(=O)[C@@H]1CC[C@@H]2CCCc3cnncc3[C@H]2CC1 C16H22N2O2
C 0.644 1.053 -0.141
H -0.085 3.694 0.975
C -3.361 -2.465 -4.021
C 0.613 3.030 1.488
N 1.840 0.061 4.854
C -0.188 2.139 2.444
C 0.713 -0.230 0.727
C 0.647 1.017 2.977
O -0.756 -2.311 -3.870
H -0.617 -1.767 1.454
H -1.051 1.727 1.920
C 1.414 2.237 0.453
C 1.092 -0.024 2.176
H -1.426 -0.317 0.904
C 1.911 -0.966 2.808
H -0.409 1.347 -0.208
H -3.092 -2.118 -5.015
H 0.835 1.649 -2.174
H -4.426 -2.357 -3.852
H 1.291 3.663 2.063
C -1.384 -1.682 -3.056
C 1.138 0.793 -1.566
C -0.613 -1.010 0.668
C -0.795 -0.868 -1.927
H -1.921 -2.130 -0.588
H 2.345 1.872 0.891
O -2.728 -1.656 -3.023
H 0.756 1.779 4.990
H 1.497 -0.871 0.309
H 0.779 -0.392 -3.315
H 2.231 0.793 -1.564
H 1.291 -1.335 -1.953
H -0.576 2.735 3.270
H 1.704 2.914 -0.353
N 2.273 -0.938 4.086
H 2.307 -1.804 2.246
H -1.417 0.025 -1.822
C 1.067 0.995 4.310
C 0.655 -0.494 -2.237
H -3.057 -3.503 -3.914
C -0.912 -1.720 -0.650
H -0.230 -2.567 -0.764

Rotational constants (GHz): 0.746, 0.169, 0.158